# Reaction thermochemistry (computed, gas phase, 298.15 K, ±0.5 kcal/mol)

{"reaction": "C#CBCC#N + methane (C) → C#CBC + acetonitrile (CC#N)", "heat_of_reaction_kcal_per_mol": 0.8, "gibbs_energy_of_reaction_kcal_per_mol": -0.6}
{"reaction": "C#CBCCC=C + methane (C) → C#CBCCC + ethylene (C=C)", "heat_of_reaction_kcal_per_mol": 5.0, "gibbs_energy_of_reaction_kcal_per_mol": 3.9}
{"reaction": "C#CBCP(C)C + chlorine (ClCl) → C#CBC(Cl)P(C)C + hydrogen chloride (Cl)", "heat_of_reaction_kcal_per_mol": -27.3, "gibbs_energy_of_reaction_kcal_per_mol": -26.9}
{"reaction": "C#CCBC + chlorine (ClCl) → C#CC(Cl)BC + hydrogen chloride (Cl)", "heat_of_reaction_kcal_per_mol": -25.8, "gibbs_energy_of_reaction_kcal_per_mol": -24.7}
{"reaction": "C#CCBC(=C)C + hydrogen bromide (Br) → C#CCBC(C)CBr", "heat_of_reaction_kcal_per_mol": -12.0, "gibbs_energy_of_reaction_kcal_per_mol": -1.4}
{"reaction": "C#CCBCB(O)O + chlorine (ClCl) → C#CCBC(Cl)B(O)O + hydrogen chloride (Cl)", "heat_of_reaction_kcal_per_mol": -25.0, "gibbs_energy_of_reaction_kcal_per_mol": -24.4}
{"reaction": "C#CCBCC(C)=O + hydrogen ([H][H]) → C=CCBCC(C)=O", "heat_of_reaction_kcal_per_mol": -38.5, "gibbs_energy_of_reaction_kcal_per_mol": -29.3}
{"reaction": "C#CCBCc1ccco1 + chlorine (ClCl) → C#CCBCc1cc(Cl)co1 + hydrogen chloride (Cl)", "heat_of_reaction_kcal_per_mol": -26.1, "gibbs_energy_of_reaction_kcal_per_mol": -26.1}